Reaction enthalpies from bond strengths (calculated, isolated molecules, 298.15 K, bond dissociation enthalpies in kJ/mol, ±2 kJ/mol)

CC(N)(O)c1ccc([N+](=O)[O-])cc1 + N (ammonia) → Nc1ccc([N+](=O)[O-])cc1 + CC(N)O
Broken: C-C in CC(N)(O)c1ccc([N+](=O)[O-])cc1 414.9, N-H in N (ammonia) 448.6
Formed: C-N in Nc1ccc([N+](=O)[O-])cc1 446.4, C-H in CC(N)O 392.2
ΔH = 863.5 - 838.6 = 24.9 kJ/mol